## Calculated reaction energies (gas phase, 298.15 K, ±0.6 to 1.2 kcal/mol)

reaction: type; reaction enthalpy (kcal/mol); ΔG (kcal/mol)
COC(N)C(Cc1ncncc1C=NO)OCC(=O)c1nnco1 + ClCl (chlorine) ⇌ COC(N)C(Cc1nc(Cl)ncc1C=NO)OCC(=O)c1nnco1 + Cl (hydrogen chloride): chlorination of the aromatic ring; -27.9; -28.7
COC(N)C(Cc1ncncc1C=NO)OCC(=O)c1nnco1 + C#N (hydrogen cyanide) ⇌ COC(N)C(Cc1ncncc1C=NO)OCC(O)(C#N)c1nnco1: addition of hydrogen cyanide to the carbonyl group; -9.9; 0.6
COC(N)C(Cc1ncncc1C=NO)OCC(=O)c1nnco1 + NO (hydroxylamine) ⇌ COC(N)C(Cc1ncncc1C=NO)OCC(=NO)c1nnco1 + O (water): oxime formation; -14.6; -13.0
COC(N)C(Cc1ncncc1C=NO)OCC(=O)c1nnco1 + C (methane) ⇌ CC(=O)c1nnco1 + COC(N)C(Cc1ncncc1C=NO)OC: exchange of groups with methane; 3.4; -2.1
COC(N)C(Cc1ncncc1C=NO)OCC(=O)c1nnco1 + ClCl (chlorine) ⇌ COC(N)C(Cc1ncncc1C=NO)OCC(=O)c1nnc(Cl)o1 + Cl (hydrogen chloride): chlorination of the aromatic ring; -23.9; -24.4
COC(N)C(Cc1ncncc1C=NO)OCC(=O)c1nnco1 + CN (methylamine) ⇌ CN=C(COC(Cc1ncncc1C=NO)C(N)OC)c1nnco1 + O (water): imine formation with methylamine; -3.1; -3.0
COC(N)C(Cc1ncncc1C=NO)OCC(=O)c1nnco1 + C (methane) ⇌ CC(Cc1ncncc1C=NO)OCC(=O)c1nnco1 + COCN: exchange of groups with methane; 6.1; 1.9
COC(N)C(Cc1ncncc1C=NO)OCC(=O)c1nnco1 + O (water) ⇌ COC(N)C(Cc1ncncc1C=NO)OCC(O)(O)c1nnco1: hydration of the carbonyl group; -7.9; 1.9
CS(=O)(=O)c1cc[nH]c1 + O[N+](=O)[O-] (nitric acid) ⇌ CS(=O)(=O)c1c[nH]c([N+](=O)[O-])c1 + O (water): nitration of the aromatic ring with nitric acid; -28.1; -26.5
CS(=O)(=O)c1cc[nH]c1 + O[N+](=O)[O-] (nitric acid) ⇌ CS(=O)(=O)c1c[nH]cc1[N+](=O)[O-] + O (water): nitration of the aromatic ring with nitric acid; -25.8; -23.8
CS(=O)(=O)c1cc[nH]c1 + ClCl (chlorine) ⇌ O=S(=O)(CCl)c1cc[nH]c1 + Cl (hydrogen chloride): chlorination of a saturated carbon; -23.8; -23.3
CS(=O)(=O)c1cc[nH]c1 + ClCl (chlorine) ⇌ CS(=O)(=O)c1c[nH]cc1Cl + Cl (hydrogen chloride): chlorination of the aromatic ring; -25.3; -24.6
CS(=O)(=O)c1cc[nH]c1 + ClCl (chlorine) ⇌ CS(=O)(=O)c1cc[nH]c1Cl + Cl (hydrogen chloride): chlorination of the aromatic ring; -24.6; -23.9
CC(C)OC(=O)CCN + ClCl (chlorine) ⇌ CC(C)OC(=O)CC(N)Cl + Cl (hydrogen chloride): chlorination of a saturated carbon; -35.1; -34.1
CC(C)OC(=O)CCN + ClCl (chlorine) ⇌ CC(C)(Cl)OC(=O)CCN + Cl (hydrogen chloride): chlorination of a saturated carbon; -28.6; -27.6
CC(C)OC(=O)CCN + C (methane) ⇌ CCC(=O)OC(C)C + CN (methylamine): exchange of groups with methane; 5.7; 3.2
CC(C)OC(=O)CCN + O (water) ⇌ CC(C)O (2-propanol) + NCCC(=O)O: hydrolysis of the C(=O)-O bond; 4.5; 2.8
CC(C)OC(=O)CCN + C (methane) ⇌ CC(=O)OC(C)C + CCN (ethylamine): exchange of groups with methane; 4.0; 1.0
CCc1cccc(C=CC[N+](=O)[O-])c1 + Cl (hydrogen chloride) ⇌ CCc1cccc(C(Cl)CC[N+](=O)[O-])c1: addition of hydrogen chloride to the C=C bond; -14.0; -2.2
CCc1cccc(C=CC[N+](=O)[O-])c1 + Cl (hydrogen chloride) ⇌ CCc1cccc(CC(Cl)C[N+](=O)[O-])c1: addition of hydrogen chloride to the C=C bond; -12.9; -1.5
CCc1cccc(C=CC[N+](=O)[O-])c1 + Br (hydrogen bromide) ⇌ CCc1cccc(CC(Br)C[N+](=O)[O-])c1: addition of hydrogen bromide to the C=C bond; -14.7; -3.3
CCc1cccc(C=CC[N+](=O)[O-])c1 + [H][H] (hydrogen) ⇌ CCc1cccc(CCC[N+](=O)[O-])c1: hydrogenation of the C=C bond; -28.6; -19.2
CCc1cccc(C=CC[N+](=O)[O-])c1 + C (methane) ⇌ C=Cc1cccc(CC)c1 + CC[N+](=O)[O-]: exchange of groups with methane; 3.8; 1.4
CCc1cccc(C=CC[N+](=O)[O-])c1 + O[N+](=O)[O-] (nitric acid) ⇌ CCc1cccc(C=CC[N+](=O)[O-])c1[N+](=O)[O-] + O (water): nitration of the aromatic ring with nitric acid; -25.7; -23.8
CCc1cccc(C=CC[N+](=O)[O-])c1 + ClCl (chlorine) ⇌ O=[N+]([O-])CC=Cc1cccc(CCCl)c1 + Cl (hydrogen chloride): chlorination of a saturated carbon; -28.5; -27.9
CCc1cccc(C=CC[N+](=O)[O-])c1 + 3 [H][H] (hydrogen) ⇌ CCc1cccc(C=CCN)c1 + 2 O (water): reduction of the nitro group with hydrogen; -103.5; -100.3
CON1CCOC(c2ccccc2)C1 + ClCl (chlorine) ⇌ CON1CCOC(c2ccccc2Cl)C1 + Cl (hydrogen chloride): chlorination of the aromatic ring; -29.8; -28.9
CON1CCOC(c2ccccc2)C1 + O[N+](=O)[O-] (nitric acid) ⇌ CON1CCOC(c2ccc([N+](=O)[O-])cc2)C1 + O (water): nitration of the aromatic ring with nitric acid; -30.9; -29.3
CON1CCOC(c2ccccc2)C1 + ClCl (chlorine) ⇌ CON1CC(Cl)OC(c2ccccc2)C1 + Cl (hydrogen chloride): chlorination of a saturated carbon; -30.3; -29.7
CON1CCOC(c2ccccc2)C1 + ClCl (chlorine) ⇌ CON1CCOC(c2ccccc2)C1Cl + Cl (hydrogen chloride): chlorination of a saturated carbon; -30.6; -29.7
CON1CCOC(c2ccccc2)C1 + O[N+](=O)[O-] (nitric acid) ⇌ CON1CCOC(c2ccccc2[N+](=O)[O-])C1 + O (water): nitration of the aromatic ring with nitric acid; -28.2; -26.2
CON1CCOC(c2ccccc2)C1 + ClCl (chlorine) ⇌ CON1CCOC(c2cccc(Cl)c2)C1 + Cl (hydrogen chloride): chlorination of the aromatic ring; -29.6; -28.9